Isomers, calculated (gas phase, 298.15 K)

**C8H16O2Si (±0.9 kJ/mol)**

| isomer | relative enthalpy (kJ/mol) |
| --- | --- |
| CC(=O)C/C=C/O[Si](C)(C)C | 5 |
| CC(=O)C/C=C\O[Si](C)(C)C | 0 |

**C10H11NO5 (±3 kJ/mol)**

| isomer | relative enthalpy (kJ/mol) |
| --- | --- |
| COc1ccc(CC(=O)[C@H](O)[N+](=O)[O-])cc1 | 82 |
| COCC(=O)OCc1ccc([N+](=O)[O-])cc1 | 75 |
| CC(=O)OC[C@H](O)c1ccc([N+](=O)[O-])cc1 | 0 |

**C14H23NO3 (±1.2 kJ/mol)**

| isomer | relative enthalpy (kJ/mol) |
| --- | --- |
| CC[C@H]1C[C@H]2CCC[C@]23[C@@H](N1)[C@@H](C(=O)O)[C@H]3OC | 188 |
| CC[C@H]1C[C@H]2CCC[C@@]23[C@@H](OC)[C@H](C(=O)O)[C@H]3N1 | 44 |
| CC[C@H]1C[C@H]2CCC[C@@]23[C@@H](N1)[C@H](C(=O)O)[C@@H]3OC | 15 |
| CC[C@H]1C[C@H]2CCC[C@@]23[C@@H](N1)[C@H](C(=O)O)[C@H]3OC | 0 |